**Proton affinities of CC(C)CC(O)CC=O (calculated, isolated molecules, 298.15 K, ±0.5 kcal/mol)**

ion formed: atom | proton affinity (kcal/mol)
- CC(C)CC([OH2+])CC=O: O | 202.4
- CC(C)CC(O)CC=[OH+]: O | 202.3